Reaction thermochemistry (calculated, gas phase, 298.15 K, from a machine-learned potential, ±3 kJ/mol)

| reaction | heat of reaction (kJ/mol) |
| --- | --- |
| CNC(=O)Cc1ccc(F)cc1 + O[N+](=O)[O-] = CNC(=O)Cc1ccc(F)cc1[N+](=O)[O-] + O | -118.2 |
| CNC(=O)Cc1ccc(F)cc1 + ClCl = O=C(Cc1ccc(F)cc1)NCCl + Cl | -124.7 |